Tautomeric equilibria (computed, gas phase, 298.15 K, machine-learned potential, ±3 kJ/mol):

| tautomer A | tautomer B | ΔH (A to B) (kJ/mol) | ΔG (A to B) (kJ/mol) | B at equilibrium (%) |
| --- | --- | --- | --- | --- |
| CC(C)(C)CC(=NO)c1ccc(F)cc1 | CC(C)(C)CC(N=O)c1ccc(F)cc1 | 81 | 77 | <1 |
| N=C(O)c1ccc([N+](=O)[O-])cc1CO | NC(=O)c1ccc([N+](=O)[O-])cc1CO | -57 | -58 | >99 |